Bond strengths, calculated (gas phase, 298.15 K, machine-learned potential, ±2 kJ/mol):

CN(C)c1ccc(C(N)=O)s1

bond	radicals formed	bond dissociation enthalpy (kJ/mol)
C-H	CN(C)c1[c]cc(C(N)=O)s1 + [H]	484
C-H	CN(C)c1c[c]c(C(N)=O)s1 + [H]	476
N-H	CN(C)c1ccc(C([NH])=O)s1 + [H]	455
C-C	CN(C)c1cc[c]s1 + N[C]=O	449
C-N	C[N]C + NC(=O)c1cc[c]s1	418
C-N	CN(C)c1ccc([C]=O)s1 + [NH2]	399
C-H	[CH2]N(C)c1ccc(C(N)=O)s1 + [H]	379
C-N	[CH3] + C[N]c1ccc(C(N)=O)s1	261

CN(C)c1ccc(CO)s1

bond	radicals formed	bond dissociation enthalpy (kJ/mol)
C-H	CN(C)c1[c]cc(CO)s1 + [H]	484
C-H	CN(C)c1c[c]c(CO)s1 + [H]	480
O-H	CN(C)c1ccc(C[O])s1 + [H]	445
C-C	CN(C)c1cc[c]s1 + [CH2]O	438
C-N	C[N]C + OCc1cc[c]s1	413
C-H	[CH2]N(C)c1ccc(CO)s1 + [H]	379
C-H	CN(C)c1ccc([CH]O)s1 + [H]	346
C-O	[CH2]c1ccc(N(C)C)s1 + [OH]	324
C-N	[CH3] + C[N]c1ccc(CO)s1	259